Geometry and vibrations, calculated (gas phase, Å, at the energy minimum)

COC[C@@](O)(Cc1ccc(F)cc1)OC, C11H15FO3

Frequencies (harmonic, cm-1): 33, 50, 60, 75, 97, 128, 162, 181, 210, 226, 251, 293, 334, 355, 365, 391, 404, 426, 429, 460, 490, 528, 596, 645, 661, 725, 783, 804, 833, 851, 869, 898, 959, 962, 981, 1012, 1036, 1075, 1092, 1113, 1118, 1174, 1178, 1182, 1185, 1208, 1220, 1234, 1242, 1258, 1265, 1300, 1318, 1324, 1346, 1396, 1448, 1451, 1472, 1483, 1484, 1500, 1508, 1511, 1519, 1535, 1552, 1642, 1658, 2994, 3004, 3027, 3041, 3052, 3066, 3100, 3126, 3143, 3144, 3178, 3201, 3215, 3217, 3781
Zero-point energy: 6.747 eV
Entropy at 298.15 K (vibrations below 60 cm^-1 counted as 60): 516.3 J/(mol K)
Rotational constants (GHz): 1.482, 0.272, 0.263

30
COC[C@@](O)(Cc1ccc(F)cc1)OC
C -0.8337 1.7884 -3.1401
O 1.7102 -0.5401 0.1681
H -1.4376 1.8015 -1.0855
H -1.1705 2.7908 -3.3581
H 1.7317 -0.1771 -0.7241
C -0.5491 -0.0753 -1.6146
C -0.8976 -1.4839 3.8757
H -0.8803 -2.5635 3.6985
H 2.1649 1.4128 1.6929
C -0.2359 1.0350 -4.1357
C 0.4403 -0.2514 0.7012
H -1.6272 -0.3911 0.2195
C 0.2121 -0.2523 -3.9166
C 1.1307 1.7195 1.8496
H 0.6695 -0.8083 -4.7210
H 0.8181 1.4687 2.8647
H -0.0726 -1.2272 4.5473
H -0.6594 -1.7643 -0.3185
O -0.8063 -0.7685 2.6653
F -0.0906 1.5751 -5.3582
H 0.3858 -1.8106 -2.4578
C -0.6851 -0.6770 -0.2440
O 0.2684 1.1280 0.8932
H 1.2615 -0.7822 2.6186
C -0.9845 1.2258 -1.8795
H -1.8391 -1.2117 4.3427
H 1.0506 2.7935 1.7110
H 0.4788 -2.1099 1.7529
C 0.3977 -1.0456 1.9986
C 0.0491 -0.7993 -2.6461

COC[C@@](O)(Cc1ccc([N+](=O)[O-])cc1)OC, C11H15NO5

Frequencies (harmonic, cm-1): 22, 35, 52, 64, 77, 106, 111, 126, 164, 174, 221, 232, 279, 294, 312, 343, 381, 392, 418, 437, 450, 488, 528, 543, 604, 640, 651, 668, 712, 762, 781, 830, 848, 867, 880, 884, 922, 980, 984, 995, 1036, 1083, 1095, 1110, 1125, 1134, 1144, 1180, 1184, 1190, 1201, 1222, 1229, 1242, 1272, 1331, 1334, 1346, 1359, 1376, 1387, 1442, 1450, 1470, 1475, 1487, 1492, 1499, 1512, 1525, 1527, 1537, 1584, 1650, 1654, 3020, 3025, 3046, 3067, 3105, 3105, 3107, 3118, 3148, 3149, 3184, 3211, 3234, 3235, 3729
Zero-point energy: 7.044 eV
Entropy at 298.15 K (vibrations below 60 cm^-1 counted as 60): 552.9 J/(mol K)
Rotational constants (GHz): 0.927, 0.219, 0.213

32
COC[C@@](O)(Cc1ccc([N+](=O)[O-])cc1)OC
H 3.4907 -1.6983 1.6230
C -1.3976 -1.3390 -0.1738
H -2.5331 -0.5400 -2.4700
H -0.5345 -1.3030 -0.8406
O -2.9335 0.0528 1.0080
C -0.6674 0.4274 1.4934
H 3.1213 1.6688 -0.9719
O -1.6292 0.9310 -0.7033
C -2.5388 -1.6041 -2.2399
N 4.8052 -0.1979 -0.1248
H 0.7505 1.9485 -0.2883
H -0.8667 -0.2140 2.3502
H -0.8793 1.4496 1.8079
C -1.6736 0.0477 0.4039
H -1.1880 -2.0225 0.6494
C 2.8761 -0.9098 1.2188
C 2.6644 1.0045 -0.2559
O 5.2565 0.6021 -0.9312
H 1.1223 -1.4157 2.3306
C 0.7688 0.2849 1.0714
H -1.6673 -2.0771 -2.6976
C 1.5524 -0.7410 1.6025
H -3.0231 2.2567 0.0789
H -3.4411 -2.0654 -2.6306
O -2.5429 -1.8318 -0.8376
H -3.4865 -0.5130 0.4525
C -2.0692 2.2541 -0.4443
C 1.3432 1.1538 0.1394
C 3.4079 -0.0303 0.2912
H -2.1810 2.7321 -1.4129
O 5.4328 -1.1285 0.3592
H -1.3392 2.8173 0.1425